Relaxed molecules: computed positions (Å); atoms in the order of the SMILES, hydrogens last

10
CH4N2O3
N 1.245 -0.427 -0.718
C 0.597 -0.445 0.531
O -0.282 0.700 0.813
N -1.470 0.671 0.088
O -2.162 1.632 0.269
O -1.671 -0.286 -0.628
H 1.812 0.395 -0.857
H 0.607 -0.550 -1.489
H 0.010 -1.349 0.649
H 1.312 -0.343 1.342

Bonds of each atom but hydrogen, with their lengths:
N1: C2 1.407, H7 1.008, H8 1.008
C2: N1 1.407, O3 1.471, H9 1.084, H10 1.086
O3: C2 1.471, N4 1.392
N4: O3 1.392, O5 1.198, O6 1.212
O5: N4 1.198
O6: N4 1.212

Double bond: N4=O5

SMILES: NCO[N+](=O)[O-]

---

20
C10H9F
C 3.038 -0.631 -2.592
C 1.905 -0.933 -2.012
C 0.770 -1.219 -1.431
C -0.398 -0.268 -1.360
C -0.718 0.133 0.060
C 0.229 0.816 0.824
C -0.043 1.198 2.130
C -1.279 0.882 2.666
F -1.549 1.247 3.932
C -2.242 0.204 1.946
C -1.949 -0.167 0.636
H 3.208 -0.855 -3.636
H 3.836 -0.154 -2.040
H 0.657 -2.181 -0.944
H -0.170 0.616 -1.955
H -1.277 -0.740 -1.803
H 1.194 1.046 0.391
H 0.680 1.730 2.730
H -3.194 -0.023 2.401
H -2.694 -0.697 0.057

Bonds of each atom but hydrogen, with their lengths:
C1: C2 1.308, H12 1.081, H13 1.081
C2: C1 1.308, C3 1.307
C3: C2 1.307, C4 1.508, H14 1.084
C4: C3 1.508, C5 1.510, H15 1.090, H16 1.092
C5: C4 1.510, C6 1.395, C11 1.392
C6: C5 1.395, C7 1.388, H17 1.082
C7: C6 1.388, C8 1.384, H18 1.080
C8: C7 1.384, F9 1.345, C10 1.380
F9: C8 1.345
C10: C8 1.380, C11 1.393, H19 1.079
C11: C5 1.392, C10 1.393, H20 1.082

Double bonds: C1=C2, C2=C3
Aromatic bonds: C5:C6, C5:C11, C6:C7, C7:C8, C8:C10, C10:C11

SMILES: C=C=CCc1ccc(F)cc1

---

19
C8H9FO
C 1.147 -1.405 2.618
C 1.067 -0.509 1.819
C 0.957 0.580 0.844
C 1.893 0.445 -0.326
C 2.796 -0.519 -0.478
O -0.394 0.742 0.390
C -0.904 -0.328 -0.284
C -2.064 -0.257 -0.935
C -2.889 0.974 -1.026
F -3.068 1.328 -2.365
H 1.209 -2.190 3.331
H 1.161 1.522 1.354
H 1.776 1.221 -1.073
H 2.915 -1.297 0.264
H 3.439 -0.542 -1.345
H -0.325 -1.241 -0.232
H -2.423 -1.152 -1.424
H -3.885 0.823 -0.610
H -2.408 1.809 -0.523

Bonds of each atom but hydrogen, with their lengths:
C1: C2 1.203, H11 1.062
C2: C1 1.203, C3 1.466
C3: C2 1.466, C4 1.504, O6 1.434, H12 1.090
C4: C3 1.504, C5 1.330, H13 1.083
C5: C4 1.330, H14 1.082, H15 1.080
O6: C3 1.434, C7 1.364
C7: O6 1.364, C8 1.332, H16 1.082
C8: C7 1.332, C9 1.485, H17 1.081
C9: C8 1.485, F10 1.397, H18 1.090, H19 1.087
F10: C9 1.397

Double bonds: C4=C5, C7=C8
Triple bond: C1#C2

SMILES: C#C[C@@H](C=C)O/C=C\CF